Conformers, calculated (isolated molecules, atoms numbered as in the SMILES, hydrogens last, ±0.004 eV):

**CC(=O)C[C@H](C)C[N+](=O)[O-]**

conformer: shape | relative energy (eV)
1: C1-C2-C4-C5 -160°; C2-C4-C5-C6 -177°; C4-C5-C7-N8 59°; C5-C7-N8-O9 -82° | 0.000
2: C1-C2-C4-C5 163°; C2-C4-C5-C6 70°; C4-C5-C7-N8 -55°; C5-C7-N8-O9 -85° | 0.044
3: C1-C2-C4-C5 172°; C2-C4-C5-C6 -70°; C4-C5-C7-N8 -60°; C5-C7-N8-O9 -69° | 0.061
4: C1-C2-C4-C5 168°; C2-C4-C5-C6 -72°; C4-C5-C7-N8 65°; C5-C7-N8-O9 -82° | 0.066

**CC(=O)NC[C@H](C)CBr**

1: C1-C2-N4-C5 -179°; C2-N4-C5-C6 76°; N4-C5-C6-C7 177°; C5-C6-C8-Br9 58° | 0.000
2: C1-C2-N4-C5 -174°; C2-N4-C5-C6 -101°; N4-C5-C6-C7 71°; C5-C6-C8-Br9 -54° | 0.026
3: C1-C2-N4-C5 -179°; C2-N4-C5-C6 -99°; N4-C5-C6-C7 -174°; C5-C6-C8-Br9 -171° | 0.049
4: C1-C2-N4-C5 179°; C2-N4-C5-C6 95°; N4-C5-C6-C7 60°; C5-C6-C8-Br9 -171° | 0.063
5: C1-C2-N4-C5 -172°; C2-N4-C5-C6 77°; N4-C5-C6-C7 -152°; C5-C6-C8-Br9 -60° | 0.081

**CC(=O)NC[C@H](C)CC(C)(C)C**

1: C1-C2-N4-C5 -176°; C2-N4-C5-C6 73°; N4-C5-C6-C7 -174°; C5-C6-C8-C9 -134°; C6-C8-C9-C10 -175° | 0.000
2: C1-C2-N4-C5 176°; C2-N4-C5-C6 -78°; N4-C5-C6-C7 -65°; C5-C6-C8-C9 -97°; C6-C8-C9-C10 177° | 0.002
3: C1-C2-N4-C5 179°; C2-N4-C5-C6 103°; N4-C5-C6-C7 -59°; C5-C6-C8-C9 -139°; C6-C8-C9-C10 -55° | 0.052
4: C1-C2-N4-C5 179°; C2-N4-C5-C6 83°; N4-C5-C6-C7 -172°; C5-C6-C8-C9 -173°; C6-C8-C9-C10 43° | 0.073
5: C1-C2-N4-C5 -177°; C2-N4-C5-C6 -104°; N4-C5-C6-C7 61°; C5-C6-C8-C9 -171°; C6-C8-C9-C10 42° | 0.088

**CC(=O)OC[C@H](C)CBr**

1: C1-C2-O4-C5 180°; C2-O4-C5-C6 82°; O4-C5-C6-C7 -179°; C5-C6-C8-Br9 63° | 0.000
2: C1-C2-O4-C5 178°; C2-O4-C5-C6 180°; O4-C5-C6-C7 -177°; C5-C6-C8-Br9 62° | 0.006
3: C1-C2-O4-C5 -180°; C2-O4-C5-C6 -178°; O4-C5-C6-C7 63°; C5-C6-C8-Br9 -62° | 0.018
4: C1-C2-O4-C5 -180°; C2-O4-C5-C6 -82°; O4-C5-C6-C7 -62°; C5-C6-C8-Br9 63° | 0.026
5: C1-C2-O4-C5 -180°; C2-O4-C5-C6 179°; O4-C5-C6-C7 -174°; C5-C6-C8-Br9 -172° | 0.029